# Computed reaction thermochemistry (gas phase, 298.15 K, ±0.5 kcal/mol)

reaction: reaction enthalpy (kcal/mol)
CC(C)(F)CC#N + chlorine, ClCl → CC(F)(CCl)CC#N + hydrogen chloride, Cl: -25.8
CC(C)(F)CC#N + chlorine, ClCl → CC(C)(F)C(Cl)C#N + hydrogen chloride, Cl: -21.9
CC(C)(F)CC#N + water, O → CC(C)(F)CC(N)=O: -18.0
CC(C)(F)CC#N + methane, C → acetonitrile, CC#N + CC(C)(C)F: 0.9